# Heats of reaction, calculated (gas phase, 298.15 K, from a machine-learned potential, ±0.6 kcal/mol)

reaction: type | heat of reaction (kcal/mol) | ΔG (kcal/mol)
C=CNC(N)=O + water (O) ⇌ C=CN + NC(=O)O: hydrolysis of the C(=O)-N bond | 1.9 | 0.8
C=CNC(N)=O + hydrogen ([H][H]) ⇌ CCNC(N)=O: hydrogenation of the C=C bond | -27.0 | -18.3
C=CNC(N)=O + bromine (BrBr) ⇌ NC(=O)NC(Br)CBr: addition of bromine to the C=C bond | -26.5 | -15.2
C=CNC(N)=O + water (O) ⇌ CC(O)NC(N)=O: addition of water to the C=C bond | -15.9 | -4.1
CC#CNC(=O)NC1CCC1 + chlorine (ClCl) ⇌ CC#CNC(=O)NC1CCC1Cl + hydrogen chloride (Cl): chlorination of a saturated carbon | -32.3 | -31.1
CC#CNC(=O)NC1CCC1 + water (O) ⇌ CC#CN + O=C(O)NC1CCC1: hydrolysis of the C(=O)-N bond | 2.5 | 1.2
CC#CNC(=O)NC1CCC1 + water (O) ⇌ CC#CNC(=O)O + aminocyclobutane (NC1CCC1): hydrolysis of the C(=O)-N bond | 8.2 | 7.2
CC#CNC(=O)NC1CCC1 + chlorine (ClCl) ⇌ O=C(NC#CCCl)NC1CCC1 + hydrogen chloride (Cl): chlorination of a saturated carbon | -25.0 | -23.8
CC#CNC(=O)NCC(C)=O + methane (C) ⇌ C#CNC(=O)NCC(C)=O + ethane (CC): exchange of groups with methane | 8.0 | 8.7
CC#CNC(=O)NCC(C)=O + hydrogen ([H][H]) ⇌ CC#CNC(=O)NCC(C)O: hydrogenation of the C=O bond | -14.5 | -4.1
CC#CNC(=O)NCC(C)=O + water (O) ⇌ CC#CN + CC(=O)CNC(=O)O: hydrolysis of the C(=O)-N bond | 2.8 | 1.5
CC#CNC(=O)NCC(C)=O + chlorine (ClCl) ⇌ CC(=O)CNC(=O)NC#CCCl + hydrogen chloride (Cl): chlorination of a saturated carbon | -24.8 | -23.6
CC#CNC(=O)NO + methane (C) ⇌ C#CNC(=O)NO + ethane (CC): exchange of groups with methane | 7.0 | 7.2
CC#CNC(=O)NO + hydrogen ([H][H]) ⇌ CC=CNC(=O)NO: hydrogenation of the C#C bond to C=C | -47.8 | -37.9
CC#CNC(=O)NO + water (O) ⇌ CC#CN + O=C(O)NO: hydrolysis of the C(=O)-N bond | 3.3 | 2.1
CC#CNC(=O)NO + chlorine (ClCl) ⇌ O=C(NO)NC#CCCl + hydrogen chloride (Cl): chlorination of a saturated carbon | -24.3 | -23.3
CC#CNC(=O)NOC + chlorine (ClCl) ⇌ CC#CNC(=O)NOCCl + hydrogen chloride (Cl): chlorination of a saturated carbon | -30.4 | -29.8
CC#CNC(=O)NOC + water (O) ⇌ CC#CNC(=O)O + CON: hydrolysis of the C(=O)-N bond | 2.4 | 0.7
CC#CNC(=O)NOC + chlorine (ClCl) ⇌ CONC(=O)NC#CCCl + hydrogen chloride (Cl): chlorination of a saturated carbon | -23.9 | -23.1
CC#CNC(=O)NOC + water (O) ⇌ CC#CN + CONC(=O)O: hydrolysis of the C(=O)-N bond | 3.0 | 1.7
CC#CNC(=O)N[N+](=O)[O-] + methane (C) ⇌ C#CNC(=O)N[N+](=O)[O-] + ethane (CC): exchange of groups with methane | 7.3 | 7.6
CC#CNC(=O)N[N+](=O)[O-] + water (O) ⇌ CC#CN + O=C(O)N[N+](=O)[O-]: hydrolysis of the C(=O)-N bond | 3.6 | 2.3
CC#CNC(=O)N[N+](=O)[O-] + hydrogen ([H][H]) ⇌ CC=CNC(=O)N[N+](=O)[O-]: hydrogenation of the C#C bond to C=C | -49.2 | -39.8
CC#CNC(=O)N[N+](=O)[O-] + water (O) ⇌ CC#CNC(=O)O + N[N+](=O)[O-]: hydrolysis of the C(=O)-N bond | -4.1 | -5.3